# Electron affinities of radicals, computed (isolated molecules, 298.15 K, ±3 kJ/mol)

| radical | anion | electron affinity (kJ/mol) |
| --- | --- | --- |
| COC(=O)c1ccc2nc(C([O])=O)[nH]c2c1 | COC(=O)c1ccc2nc(C(=O)[O-])[nH]c2c1 | 415 |
| COC(=O)c1ccc2c(c1)[N]C(C(=O)O)=N2 | COC(=O)c1ccc2nc(C(=O)O)[n-]c2c1 | 405 |